**Computed conformers (isolated molecules, atoms numbered as in the SMILES, hydrogens last, ±0.4 kJ/mol)**

COC(=O)[C@]1(Nc2nnc(F)cc2N)SNC[C@H]1CN:

conformer	shape	ΔE (kJ/mol)
1	C1-O2-C3-O4 4°; O2-C3-C5-N6 37°; C3-C5-N6-C7 54°; C5-N6-C7-N8 0°; C12-C13-N14-H26 -149°	0.0
2	C1-O2-C3-O4 -7°; O2-C3-C5-N6 -20°; C3-C5-N6-C7 -61°; C5-N6-C7-N8 -2°; C12-C13-N14-H26 -149°; hydrogen bond N6-H···N20 2.00 Å	3.6
3	C1-O2-C3-O4 -4°; O2-C3-C5-N6 -140°; C3-C5-N6-C7 43°; C5-N6-C7-N8 8°; C12-C13-N14-H26 147°	4.0
4	C1-O2-C3-O4 -4°; O2-C3-C5-N6 -142°; C3-C5-N6-C7 43°; C5-N6-C7-N8 12°; C12-C13-N14-H26 13°	9.2
5	C1-O2-C3-O4 -6°; O2-C3-C5-N6 -13°; C3-C5-N6-C7 -65°; C5-N6-C7-N8 -2°; C12-C13-N14-H26 -148°	9.4

COC(=O)[C@]1(O)[C@@H](Cl)CC[C@@H](OC(F)(F)F)[C@H]1NCCO:

conformer	shape	ΔE (kJ/mol)
1	C1-O2-C3-O4 1°; O2-C3-C5-O6 8°; C3-C5-O6-H25 -34°; C10-C11-O12-C13 -102°; C11-O12-C13-F14 -64°; C3 on C5 equatorial; O6 on C5 axial; Cl8 on C7 equatorial; O12 on C11 axial; N18 on C17 equatorial	0.0
2	C1-O2-C3-O4 0°; O2-C3-C5-O6 9°; C3-C5-O6-H25 -38°; C10-C11-O12-C13 -102°; C11-O12-C13-F14 -65°; C3 on C5 equatorial; O6 on C5 axial; Cl8 on C7 equatorial; O12 on C11 axial; N18 on C17 equatorial	7.8
3	C1-O2-C3-O4 -3°; O2-C3-C5-O6 -67°; C3-C5-O6-H25 153°; C10-C11-O12-C13 -67°; C11-O12-C13-F14 -162°; C3 on C5 axial; O6 on C5 equatorial; Cl8 on C7 axial; O12 on C11 equatorial; N18 on C17 axial; hydrogen bond O6-H···N18 2.02 Å	17.9
4	C1-O2-C3-O4 3°; O2-C3-C5-O6 4°; C3-C5-O6-H25 -41°; C10-C11-O12-C13 -153°; C11-O12-C13-F14 27°; C3 on C5 equatorial; O6 on C5 axial; Cl8 on C7 equatorial; O12 on C11 axial; N18 on C17 equatorial	18.9
5	C1-O2-C3-O4 -3°; O2-C3-C5-O6 3°; C3-C5-O6-H25 158°; C10-C11-O12-C13 -101°; C11-O12-C13-F14 178°; C3 on C5 equatorial; O6 on C5 axial; Cl8 on C7 equatorial; O12 on C11 axial; N18 on C17 equatorial; hydrogen bond O6-H···O12 1.97 Å; hydrogen bond O21-H···N18 2.29 Å	23.0

COC(=O)[C@]1(O)CC[C@@H](NN)c2c(C)cncc21:

conformer	shape	ΔE (kJ/mol)
1	C1-O2-C3-O4 -2°; O2-C3-C5-O6 175°; C3-C5-O6-H22 7°; C8-C9-N10-N11 -57°; C9-N10-N11-H29 -83°; hydrogen bond O6-H···O4 2.01 Å	0.0
2	C1-O2-C3-O4 -2°; O2-C3-C5-O6 166°; C3-C5-O6-H22 19°; C8-C9-N10-N11 177°; C9-N10-N11-H29 80°; hydrogen bond O6-H···O4 2.04 Å; hydrogen bond N10-H···O6 2.13 Å	2.0
3	C1-O2-C3-O4 -1°; O2-C3-C5-O6 -177°; C3-C5-O6-H22 -6°; C8-C9-N10-N11 75°; C9-N10-N11-H29 86°; hydrogen bond O6-H···O4 2.00 Å	2.2
4	C1-O2-C3-O4 -1°; O2-C3-C5-O6 -178°; C3-C5-O6-H22 -3°; C8-C9-N10-N11 -170°; C9-N10-N11-H29 -83°; hydrogen bond O6-H···O4 1.98 Å	5.4
5	C1-O2-C3-O4 0°; O2-C3-C5-O6 20°; C3-C5-O6-H22 -32°; C8-C9-N10-N11 80°; C9-N10-N11-H29 31°	7.9

COC(=O)[C@]1(O)CCC[C@H]2C[C@](C=O)(C(F)(F)F)CC[C@H]21:

conformer	shape	ΔE (kJ/mol)
1	C1-O2-C3-O4 2°; O2-C3-C5-O6 57°; C3-C5-O6-H25 -56°; C11-C12-C13-O14 134°; C11-C12-C15-F16 179°; C3 on C5 axial; O6 on C5 equatorial; C11 on C10 equatorial; C20 on C21 axial; C9 on C10 axial; C13 on C12 axial; C15 on C12 equatorial; C5 on C21 equatorial	0.0
2	C1-O2-C3-O4 0°; O2-C3-C5-O6 -178°; C3-C5-O6-H25 -4°; C11-C12-C13-O14 -27°; C11-C12-C15-F16 176°; C3 on C5 axial; O6 on C5 equatorial; C11 on C10 equatorial; C20 on C21 axial; C9 on C10 axial; C13 on C12 axial; C15 on C12 equatorial; C5 on C21 equatorial; hydrogen bond O6-H···O4 1.93 Å	4.2
3	C1-O2-C3-O4 -1°; O2-C3-C5-O6 -175°; C3-C5-O6-H25 -6°; C11-C12-C13-O14 122°; C11-C12-C15-F16 -177°; hydrogen bond O6-H···O4 1.99 Å	9.2
4	C1-O2-C3-O4 -1°; O2-C3-C5-O6 -176°; C3-C5-O6-H25 -7°; C11-C12-C13-O14 109°; C11-C12-C15-F16 56°; hydrogen bond O6-H···O4 1.99 Å	16.3
5	C1-O2-C3-O4 1°; O2-C3-C5-O6 -2°; C3-C5-O6-H25 -1°; C11-C12-C13-O14 120°; C11-C12-C15-F16 -178°	18.9

COC(=O)[C@]1(O)CCC[C@H]2C[C@](C=O)(C(F)(F)F)CC[C@@H]21:

conformer	shape	ΔE (kJ/mol)
1	C1-O2-C3-O4 -1°; O2-C3-C5-O6 -178°; C3-C5-O6-H25 -3°; C11-C12-C13-O14 91°; C11-C12-C15-F16 -68°; C3 on C5 axial; O6 on C5 equatorial; C11 on C10 equatorial; C20 on C21 equatorial; C9 on C10 equatorial; C13 on C12 equatorial; C15 on C12 axial; C5 on C21 equatorial; hydrogen bond O6-H···O4 1.97 Å	0.0
2	C1-O2-C3-O4 -1°; O2-C3-C5-O6 -180°; C3-C5-O6-H25 -1°; C11-C12-C13-O14 22°; C11-C12-C15-F16 -179°; C3 on C5 axial; O6 on C5 equatorial; C11 on C10 equatorial; C20 on C21 equatorial; C9 on C10 equatorial; C13 on C12 equatorial; C15 on C12 axial; C5 on C21 equatorial; hydrogen bond O6-H···O4 1.97 Å	0.1
3	C1-O2-C3-O4 1°; O2-C3-C5-O6 22°; C3-C5-O6-H25 -34°; C11-C12-C13-O14 92°; C11-C12-C15-F16 -69°; C3 on C5 axial; O6 on C5 equatorial; C11 on C10 equatorial; C20 on C21 equatorial; C9 on C10 equatorial; C13 on C12 equatorial; C15 on C12 axial; C5 on C21 equatorial	7.3
4	C1-O2-C3-O4 1°; O2-C3-C5-O6 -14°; C3-C5-O6-H25 22°; C11-C12-C13-O14 100°; C11-C12-C15-F16 172°; C3 on C5 axial; O6 on C5 equatorial; C11 on C10 equatorial; C20 on C21 equatorial; C9 on C10 equatorial; C13 on C12 equatorial; C15 on C12 axial; C5 on C21 equatorial	7.6

COC(=O)[C@]1(O)CCC[C@H]2C[C@@](C=O)(C(F)(F)F)CC[C@@H]21:

conformer	shape	ΔE (kJ/mol)
1	C1-O2-C3-O4 -4°; O2-C3-C5-O6 179°; C3-C5-O6-H25 -4°; C11-C12-C13-O14 -130°; C11-C12-C15-F16 -179°; hydrogen bond O6-H···O4 2.01 Å	0.0
2	C1-O2-C3-O4 -2°; O2-C3-C5-O6 -178°; C3-C5-O6-H25 -9°; C11-C12-C13-O14 6°; C11-C12-C15-F16 -59°; hydrogen bond O6-H···O4 2.02 Å	0.4
3	C1-O2-C3-O4 -3°; O2-C3-C5-O6 168°; C3-C5-O6-H25 11°; C11-C12-C13-O14 -97°; C11-C12-C15-F16 68°; hydrogen bond O6-H···O4 1.99 Å	0.4
4	C1-O2-C3-O4 1°; O2-C3-C5-O6 179°; C3-C5-O6-H25 -2°; C11-C12-C13-O14 -7°; C11-C12-C15-F16 65°; hydrogen bond O6-H···O4 1.97 Å	4.9
5	C1-O2-C3-O4 -2°; O2-C3-C5-O6 159°; C3-C5-O6-H25 23°; C11-C12-C13-O14 -129°; C11-C12-C15-F16 61°; hydrogen bond O6-H···O4 2.06 Å	7.3